Conformers, calculated (isolated molecules, atoms numbered as in the SMILES, hydrogens last, from a machine-learned potential, ±0.004 eV)

CC(=O)c1nnc(N(CO[C@]23CCC[C@H]2CCC3)NC(C)(C)C)[nH]1

conformer: shape | energy above the lowest (eV)
1: C1-C2-C4-N5 1°; N6-C7-N8-C9 33°; C7-N8-C9-O10 78°; N8-C9-O10-C11 -157°; C9-O10-C11-C12 -56° | 0.000
2: C1-C2-C4-N5 2°; N6-C7-N8-C9 35°; C7-N8-C9-O10 77°; N8-C9-O10-C11 -151°; C9-O10-C11-C12 175° | 0.012
3: C1-C2-C4-N5 -3°; N6-C7-N8-C9 -164°; C7-N8-C9-O10 39°; N8-C9-O10-C11 84°; C9-O10-C11-C12 51° | 0.122
4: C1-C2-C4-N5 0°; N6-C7-N8-C9 -138°; C7-N8-C9-O10 -60°; N8-C9-O10-C11 -129°; C9-O10-C11-C12 66°; hydrogen bond N19-H···N6 2.19 Å; hydrogen bond N24-H···O10 2.08 Å | 0.194
5: C1-C2-C4-N5 -1°; N6-C7-N8-C9 -25°; C7-N8-C9-O10 -60°; N8-C9-O10-C11 -61°; C9-O10-C11-C12 -53° | 0.222

CC(=O)c1nnc(OC(F)(F)F)n1C

1: C1-C2-C4-N5 0°; N6-C7-O8-C9 0°; C7-O8-C9-F10 61° | 0.000
2: C1-C2-C4-N5 2°; N6-C7-O8-C9 79°; C7-O8-C9-F10 174° | 0.026

CC(=O)c1nnc(P(C)C)c(NO)c1C(N)=O

1: C1-C2-C4-N5 46°; N6-C7-P8-C9 38°; C7-C11-N12-O13 153°; C11-N12-O13-H28 86°; C11-C14-C15-N16 136°; hydrogen bond O13-H···O17 1.88 Å; hydrogen bond N16-H···O3 1.91 Å | 0.000
2: C1-C2-C4-N5 47°; N6-C7-P8-C9 25°; C7-C11-N12-O13 -36°; C11-N12-O13-H28 105°; C11-C14-C15-N16 140°; hydrogen bond N12-H···O17 1.87 Å; hydrogen bond N16-H···O3 1.85 Å | 0.001
3: C1-C2-C4-N5 50°; N6-C7-P8-C9 -18°; C7-C11-N12-O13 48°; C11-N12-O13-H28 -108°; C11-C14-C15-N16 143°; hydrogen bond N12-H···O17 1.87 Å; hydrogen bond N16-H···O3 1.83 Å | 0.036
4: C1-C2-C4-N5 45°; N6-C7-P8-C9 9°; C7-C11-N12-O13 68°; C11-N12-O13-H28 -97°; C11-C14-C15-N16 138°; hydrogen bond N12-H···O17 1.96 Å; hydrogen bond N16-H···O3 1.85 Å | 0.094

CC(=O)c1nnc(S(=O)(=O)NC#C[C@@H]2CC[C@@H]3CCC[C@@H]32)o1

1: C1-C2-C4-N5 -1°; N6-C7-S8-O9 -152°; C7-S8-N11-C12 -58° | 0.000
2: C1-C2-C4-N5 -1°; N6-C7-S8-O9 118°; C7-S8-N11-C12 55° | 0.008
3: C1-C2-C4-N5 -2°; N6-C7-S8-O9 68°; C7-S8-N11-C12 -59° | 0.068
4: C1-C2-C4-N5 0°; N6-C7-S8-O9 141°; C7-S8-N11-C12 66° | 0.103
5: C1-C2-C4-N5 -179°; N6-C7-S8-O9 165°; C7-S8-N11-C12 56° | 0.145

CC(=O)c1nnc(S(=O)(=O)NC#C[C@@H]2CC[C@@H]3CCC[C@H]32)o1

1: C1-C2-C4-N5 -1°; N6-C7-S8-O9 168°; C7-S8-N11-C12 54° | 0.000
2: C1-C2-C4-N5 -1°; N6-C7-S8-O9 143°; C7-S8-N11-C12 64° | 0.032
3: C1-C2-C4-N5 0°; N6-C7-S8-O9 141°; C7-S8-N11-C12 64° | 0.037
4: C1-C2-C4-N5 -3°; N6-C7-S8-O9 138°; C7-S8-N11-C12 66° | 0.044
5: C1-C2-C4-N5 1°; N6-C7-S8-O9 7°; C7-S8-N11-C12 -61° | 0.060

CC(=O)c1nnc(S(=O)(=O)NC#C[C@@H]2CC[C@H]3CCC[C@@H]32)o1

1: C1-C2-C4-N5 8°; N6-C7-S8-O9 -48°; C7-S8-N11-C12 56° | 0.000
2: C1-C2-C4-N5 -2°; N6-C7-S8-O9 -14°; C7-S8-N11-C12 60° | 0.071
3: C1-C2-C4-N5 -1°; N6-C7-S8-O9 -10°; C7-S8-N11-C12 59° | 0.074
4: C1-C2-C4-N5 -176°; N6-C7-S8-O9 149°; C7-S8-N11-C12 61° | 0.128
5: C1-C2-C4-N5 174°; N6-C7-S8-O9 139°; C7-S8-N11-C12 65° | 0.215